Computed geometry and vibrations (gas phase, Å, at the energy minimum):

CC(=O)/C=C/C=C\C=C/Oc1ccccc1, C14H14O2

30
CC(=O)/C=C/C=C\C=C/Oc1ccccc1
C -5.37 -1.22 -1.18
C -4.79 -2.46 -1.82
O -5.50 -3.26 -2.40
C -3.34 -2.71 -1.72
C -2.47 -1.89 -1.10
C -1.05 -2.15 -1.02
C -0.14 -1.36 -0.43
C -0.40 -0.10 0.23
C 0.54 0.64 0.82
O 1.83 0.22 0.91
C 2.80 1.18 1.07
C 3.94 0.80 1.78
C 4.97 1.71 1.95
C 4.87 3.00 1.42
C 3.73 3.36 0.71
C 2.69 2.45 0.53
H -6.44 -1.21 -1.35
H -5.17 -1.20 -0.11
H -4.93 -0.32 -1.62
H -3.00 -3.62 -2.20
H -2.84 -0.99 -0.63
H -0.71 -3.07 -1.49
H 0.90 -1.68 -0.44
H -1.41 0.29 0.27
H 0.32 1.59 1.30
H 3.99 -0.20 2.19
H 5.85 1.42 2.50
H 5.67 3.71 1.56
H 3.65 4.35 0.29
H 1.82 2.72 -0.05

Harmonic vibrations (cm^-1): 18, 33, 36, 48, 74, 119, 141, 146, 165, 190, 210, 271, 337, 355, 412, 420, 462, 506, 510, 531, 550, 593, 622, 630, 703, 733, 769, 777, 811, 836, 841, 864, 876, 914, 939, 982, 986, 993, 1002, 1014, 1019, 1021, 1045, 1047, 1097, 1106, 1172, 1180, 1188, 1243, 1258, 1278, 1288, 1290, 1324, 1333, 1353, 1391, 1398, 1473, 1480, 1489, 1492, 1530, 1610, 1641, 1648, 1666, 1691, 1726, 3046, 3117, 3164, 3165, 3172, 3178, 3182, 3187, 3190, 3194, 3204, 3210, 3213, 3216
Zero-point energy: 636.0 kJ/mol
Entropy at 298.15 K (vibrations below 60 cm^-1 counted as 60): 529.0 J/(mol K)
Rotational constants (GHz): 2.344, 0.131, 0.127

CC(=O)/C=C/C=C\C=C\Oc1ccccc1, C14H14O2

30
CC(=O)/C=C/C=C\C=C\Oc1ccccc1
C 1.13 -4.72 -2.15
C 2.57 -4.35 -2.38
O 3.34 -5.12 -2.93
C 3.05 -3.03 -1.93
C 2.29 -2.12 -1.31
C 2.79 -0.83 -0.88
C 2.06 0.11 -0.23
C 0.67 0.01 0.14
C 0.06 1.01 0.79
O -1.23 0.87 1.22
C -1.94 2.02 1.45
C -2.92 1.95 2.44
C -3.71 3.07 2.70
C -3.51 4.25 1.98
C -2.54 4.30 1.00
C -1.75 3.18 0.72
H 0.96 -5.73 -2.52
H 0.47 -4.04 -2.69
H 0.87 -4.67 -1.10
H 4.10 -2.84 -2.14
H 1.25 -2.35 -1.12
H 3.83 -0.62 -1.09
H 2.56 1.03 0.04
H 0.10 -0.88 -0.08
H 0.55 1.94 1.05
H -3.05 1.03 2.98
H -4.47 3.02 3.46
H -4.12 5.11 2.19
H -2.39 5.21 0.43
H -1.01 3.22 -0.07

Harmonic vibrations (cm^-1): 18, 32, 37, 54, 78, 133, 143, 149, 172, 194, 230, 265, 290, 332, 381, 420, 447, 482, 505, 532, 546, 584, 608, 624, 679, 704, 771, 784, 833, 838, 840, 863, 873, 913, 939, 982, 986, 1002, 1005, 1015, 1018, 1044, 1047, 1063, 1098, 1158, 1173, 1182, 1189, 1242, 1270, 1280, 1285, 1292, 1325, 1333, 1349, 1356, 1397, 1455, 1480, 1489, 1492, 1529, 1616, 1641, 1647, 1667, 1698, 1727, 3047, 3118, 3153, 3164, 3165, 3172, 3175, 3182, 3187, 3194, 3199, 3204, 3210, 3216
Zero-point energy: 635.3 kJ/mol
Entropy at 298.15 K (vibrations below 60 cm^-1 counted as 60): 530.2 J/(mol K)
Rotational constants (GHz): 1.757, 0.134, 0.128

CP(C)[C@@]1(Oc2cnns2)CNCSC1, C8H14N3OPS2

29
CP(C)[C@@]1(Oc2cnns2)CNCSC1
C 2.46 -1.37 -0.74
P 1.32 -1.21 0.69
C 0.51 -2.86 0.66
C -0.02 -0.10 -0.03
O 0.57 1.22 -0.15
C 0.76 1.98 0.95
C 0.39 3.29 1.04
N 0.77 3.91 2.19
N 1.40 3.14 3.01
S 1.60 1.58 2.39
C -0.43 -0.44 -1.46
N -1.46 0.42 -2.04
C -2.68 0.42 -1.28
S -2.52 1.06 0.42
C -1.22 -0.10 0.91
H 2.01 -1.88 -1.59
H 2.79 -0.38 -1.04
H 3.33 -1.93 -0.41
H 0.09 -3.12 -0.31
H 1.28 -3.60 0.91
H -0.26 -2.92 1.43
H -0.16 3.84 0.29
H -0.80 -1.46 -1.48
H 0.45 -0.38 -2.10
H -1.10 1.36 -2.11
H -3.07 -0.60 -1.23
H -3.42 1.05 -1.77
H -0.93 0.17 1.93
H -1.64 -1.10 0.94

Harmonic vibrations (cm^-1): 30, 41, 59, 92, 112, 144, 165, 191, 203, 212, 239, 248, 274, 286, 310, 336, 363, 382, 423, 464, 506, 534, 586, 640, 674, 684, 692, 725, 732, 751, 766, 814, 829, 847, 865, 871, 880, 893, 905, 940, 964, 984, 1037, 1093, 1126, 1136, 1173, 1215, 1255, 1262, 1279, 1306, 1317, 1318, 1328, 1332, 1358, 1391, 1460, 1466, 1467, 1473, 1479, 1482, 1488, 1510, 1527, 3034, 3036, 3045, 3051, 3053, 3104, 3118, 3120, 3127, 3128, 3130, 3134, 3257, 3526
Zero-point energy: 590.9 kJ/mol
Entropy at 298.15 K (vibrations below 60 cm^-1 counted as 60): 530.2 J/(mol K)
Rotational constants (GHz): 0.558, 0.416, 0.289